# Computed conformers (isolated molecules, atoms numbered as in the SMILES, hydrogens last, ±0.4 kJ/mol)

## C[S@](=O)[C@@H]1O[C@H]1OC(F)(F)F

conformer: shape | energy above the lowest (kJ/mol)
- 1: C1-S2-C4-O5 -69°; O5-C6-O7-C8 -94°; C6-O7-C8-F9 59° | 0.00
- 2: C1-S2-C4-O5 -69°; O5-C6-O7-C8 165°; C6-O7-C8-F9 -61° | 5.71

## C[S@](=O)[C@@H]1O[C@@H]1OC(F)(F)F

- 1: C1-S2-C4-O5 -67°; O5-C6-O7-C8 91°; C6-O7-C8-F9 -179° | 0.00
- 2: C1-S2-C4-O5 -63°; O5-C6-O7-C8 -169°; C6-O7-C8-F9 58° | 4.91
- 3: C1-S2-C4-O5 143°; O5-C6-O7-C8 91°; C6-O7-C8-F9 -179° | 16.17
- 4: C1-S2-C4-O5 172°; O5-C6-O7-C8 -171°; C6-O7-C8-F9 177° | 20.69